Isomers of C9H17NO, calculated (isolated molecules, 298.15 K, ±0.9 kJ/mol):

| isomer | relative enthalpy (kJ/mol) |
| --- | --- |
| C1CCN[C@H]2COC[C@@H]2CC1 | 0.0 |
| C1CCN[C@H]2COC[C@H]2CC1 | 1.3 |